Bonds broken and formed (computed, gas phase, 298.15 K, bond dissociation enthalpies in kJ/mol, ±2 kJ/mol)

NNC1CCCCO1 + chlorine (ClCl) -> hydrogen chloride (Cl) + NNC1CCCC(Cl)O1; broken H-C in NNC1CCCCO1 402, Cl-Cl in chlorine (ClCl) 242; formed H-Cl in hydrogen chloride (Cl) 431, C-Cl in NNC1CCCC(Cl)O1 356; ΔH 644 - 787 = -143 kJ/mol

O=C(C=CO)CF + methane (C) -> CCC(=O)C=CO + hydrogen fluoride (F); broken C-F in O=C(C=CO)CF 435, C-H in methane (C) 438; formed C-C in CCC(=O)C=CO 352, F-H in hydrogen fluoride (F) 570; ΔH 873 - 922 = -49 kJ/mol